**Geometry (computed, isolated molecules, Å, at the energy minimum)**

CC=C=CC[C@H]1CO1, C7H10O:

Rotational constants (GHz): 6.611, 0.753, 0.735

18
CC=C=CC[C@H]1CO1
C -1.043 2.424 2.183
C -1.700 1.782 0.993
C -1.058 1.101 0.078
C -0.413 0.413 -0.829
C -0.165 -1.069 -0.741
C 1.307 -1.369 -0.704
C 1.873 -2.524 -1.395
O 2.001 -1.207 -1.944
H -1.223 3.499 2.185
H 0.030 2.254 2.171
H -1.449 2.023 3.112
H -2.773 1.899 0.889
H -0.010 0.924 -1.697
H -0.593 -1.569 -1.612
H -0.642 -1.471 0.153
H 1.848 -0.968 0.148
H 1.211 -3.181 -1.945
H 2.799 -2.962 -1.045

CC=C=CCNC(C)=O, C7H11NO:

Rotational constants (GHz): 5.623, 0.555, 0.538

20
CC=C=CCNC(C)=O
C -3.586 1.389 1.557
C -2.084 1.401 1.610
C -1.312 0.962 0.649
C -0.558 0.492 -0.312
C -0.105 -0.945 -0.371
N 1.338 -1.073 -0.300
C 2.106 -0.919 -1.413
C 3.598 -0.933 -1.189
O 1.620 -0.790 -2.523
H -3.937 0.988 0.610
H -3.993 0.779 2.364
H -3.983 2.397 1.676
H -1.617 1.804 2.502
H -0.220 1.140 -1.113
H -0.411 -1.389 -1.316
H -0.549 -1.510 0.445
H 1.780 -1.004 0.599
H 4.041 -1.659 -1.866
H 3.994 0.047 -1.445
H 3.875 -1.176 -0.165

CC=C=CCSC, C6H10S:

Rotational constants (GHz): 4.033, 1.074, 0.891

17
CC=C=CCSC
C 0.992 -1.193 2.091
C -0.345 -0.520 1.971
C -0.949 -0.280 0.836
C -1.535 -0.022 -0.307
C -1.303 1.242 -1.080
S -0.423 0.951 -2.638
C 1.153 0.396 -1.973
H 1.704 -0.547 2.605
H 1.393 -1.440 1.110
H 0.909 -2.113 2.671
H -0.838 -0.221 2.890
H -2.194 -0.758 -0.754
H -0.746 1.963 -0.482
H -2.249 1.695 -1.374
H 1.022 -0.498 -1.367
H 1.617 1.181 -1.378
H 1.792 0.165 -2.821

CC=C=CC[SiH3], C5H10Si:

Rotational constants (GHz): 5.972, 1.167, 1.037

16
CC=C=CC[SiH3]
C 0.617 1.598 -2.259
C 1.319 0.425 -1.634
C 1.096 -0.001 -0.417
C 0.847 -0.429 0.796
C -0.225 -1.429 1.137
Si -1.718 -0.580 1.895
H 0.072 1.289 -3.151
H 1.335 2.359 -2.563
H -0.087 2.044 -1.560
H 2.057 -0.094 -2.237
H 1.419 -0.016 1.620
H -0.543 -1.962 0.240
H 0.160 -2.172 1.839
H -2.729 -1.571 2.316
H -2.319 0.334 0.904
H -1.301 0.205 3.074

CC=C=CC[Si](C)(C)C, C8H16Si:

Rotational constants (GHz): 2.271, 0.654, 0.615

25
CC=C=CC[Si](C)(C)C
C -2.910 0.495 2.362
C -2.555 -0.883 1.877
C -1.820 -1.125 0.821
C -1.070 -1.359 -0.228
C 0.431 -1.450 -0.206
Si 1.247 0.135 -0.817
C 3.101 -0.102 -0.828
C 0.787 1.529 0.336
C 0.648 0.518 -2.545
H -2.550 0.651 3.379
H -3.991 0.633 2.374
H -2.471 1.256 1.721
H -2.941 -1.724 2.444
H -1.559 -1.456 -1.193
H 0.778 -1.647 0.811
H 0.762 -2.286 -0.828
H 3.393 -0.911 -1.499
H 3.473 -0.344 0.169
H 3.608 0.805 -1.160
H 1.111 1.318 1.357
H 1.251 2.466 0.024
H -0.293 1.677 0.355
H 0.904 -0.284 -3.240
H 1.102 1.437 -2.919
H -0.435 0.650 -2.568